Bond dissociation enthalpy by substituent, computed (isolated molecules, 298.15 K, machine-learned potential, ±0.5 kcal/mol)

substituent: molecule, product, bond dissociation enthalpy (kcal/mol)
methylthio: CSc1cc2ccc(Cc3ccccc3)cc2o1, CSc1cc2[c]cc(Cc3ccccc3)cc2o1 + [H], 113.3
ethynyl: C#Cc1cc2ccc(Cc3ccccc3)cc2o1, C#Cc1cc2[c]cc(Cc3ccccc3)cc2o1 + [H], 113.4
mercapto: Sc1cc2ccc(Cc3ccccc3)cc2o1, Sc1cc2[c]cc(Cc3ccccc3)cc2o1 + [H], 113.5
chloro: Clc1cc2ccc(Cc3ccccc3)cc2o1, Clc1cc2[c]cc(Cc3ccccc3)cc2o1 + [H], 113.5
cyano: N#Cc1cc2ccc(Cc3ccccc3)cc2o1, N#Cc1cc2[c]cc(Cc3ccccc3)cc2o1 + [H], 113.7

H: C=CCC(=O)CC=O, C=CCC(=O)[CH]C=O + [H], 89.4
mercapto: C=CCC(=O)CC(=O)S, C=CCC(=O)[CH]C(=O)S + [H], 92.2
methoxy: C=CCC(=O)CC(=O)OC, C=CCC(=O)[CH]C(=O)OC + [H], 92.7
propargyl: C#CCC(=O)CC(=O)CC=C, C#CCC(=O)[CH]C(=O)CC=C + [H], 93.0
phenoxy: C=CCC(=O)CC(=O)Oc1ccccc1, C=CCC(=O)[CH]C(=O)Oc1ccccc1 + [H], 93.2

methylthio: CSCC(Cl)[N+](=O)[O-], CSC[CH][N+](=O)[O-] + [Cl], 75.3
H: CC(Cl)[N+](=O)[O-], C[CH][N+](=O)[O-] + [Cl], 75.8
chloromethyl: O=[N+]([O-])C(Cl)CCCl, O=[N+]([O-])[CH]CCCl + [Cl], 76.6
chloro: O=[N+]([O-])C(Cl)CCl, O=[N+]([O-])[CH]CCl + [Cl], 77.1
4-nitrophenyl: O=[N+]([O-])c1ccc(CC(Cl)[N+](=O)[O-])cc1, O=[N+]([O-])[CH]Cc1ccc([N+](=O)[O-])cc1 + [Cl], 77.2